**Bond dissociation enthalpies of O=C=NCCO, computed (isolated molecules, 298.15 K, from a machine-learned potential, ±1.8 kJ/mol)**

bond: radicals formed, bond dissociation enthalpy (kJ/mol)
O-H: [O]CCN=C=O + [H], 443.7
C-O: [CH2]CN=C=O + [OH], 400.9
C-H: O=C=NC[CH]O + [H], 400.1
C-H: O=C=N[CH]CO + [H], 395.3
C-N: [N]=C=O + [CH2]CO, 388.0
C-C: [CH2]N=C=O + [CH2]O, 341.6